**Electron affinities of radicals (calculated, isolated molecules, 298.15 K, from a machine-learned potential, ±1.9 kJ/mol)**

radical: anion | electron affinity (kJ/mol)
- CCN(C)C(=O)[CH]F: CCN(C)C(=O)[CH-]F | 143